## Enthalpies of isomers, calculated (isolated molecules, 298.15 K, ±0.9 kJ/mol)

### C8H16N2O4S2

isomer: relative enthalpy (kJ/mol)
- CN(C)[C@@]1(CS(C)(=O)=O)SCC[C@@H]1[N+](=O)[O-]: 0
- CN(C)[C@@]1(CS(C)(=O)=O)SCC[C@H]1[N+](=O)[O-]: 4

### C8H8F2O2

- O=C(O)[C@H]1C=C[C@@H](C(F)F)C=C1: 0
- O=C(O)[C@H]1C=C[C@H](C(F)F)C=C1: 0

### C5H10ClN

- C/C(=C\Cl)N(C)C: 0
- C/C(=C/Cl)N(C)C: 14

### C7H11NO4

- C=CO[C@@H](/C=C/[N+](=O)[O-])COC: 0
- C=CO[C@@H](/C=C\[N+](=O)[O-])COC: 7